Calculated reaction enthalpies from bond strengths (isolated molecules, 298.15 K, bond dissociation enthalpies in kJ/mol, from a machine-learned potential, ±2 kJ/mol)

CC(=O)OCBC1CO1 + water, O -> peracetic acid, CC(=O)OO + CBC1CO1: ΔH 233.3 kJ/mol
  broken: O-C in CC(=O)OCBC1CO1 327.2, O-H in water, O 496.4
  formed: O-O in peracetic acid, CC(=O)OO 191.6, C-H in CBC1CO1 398.7